# Calculated bonds broken and formed (gas phase, 298.15 K, bond dissociation enthalpies in kJ/mol, machine-learned potential, ±2 kJ/mol)

CCOc1ncno1 + hydrogen chloride, Cl → ClCCOc1ncno1 + hydrogen, [H][H]: ΔH 77 kJ/mol
  broken: C-H in CCOc1ncno1 432, Cl-H in hydrogen chloride, Cl 431
  formed: C-Cl in ClCCOc1ncno1 351, H-H in hydrogen, [H][H] 435

CCOc1ncon1 + water, O → methanol, CO + COc1ncon1: ΔH 76 kJ/mol
  broken: C-C in CCOc1ncon1 383, O-H in water, O 496
  formed: C-O in methanol, CO 384, C-H in COc1ncon1 419

CCOc1ncsn1 + chlorine, ClCl → CCOc1nsc(Cl)n1 + hydrogen chloride, Cl: ΔH -112 kJ/mol
  broken: C-H in CCOc1ncsn1 471, Cl-Cl in chlorine, ClCl 242
  formed: C-Cl in CCOc1nsc(Cl)n1 394, H-Cl in hydrogen chloride, Cl 431